**Conformers, calculated (isolated molecules, atoms numbered as in the SMILES, hydrogens last, machine-learned potential, ±0.004 eV)**

COC(=O)C(C)(C)CBr:

| conformer | shape | relative energy (eV) |
| --- | --- | --- |
| 1 | C1-O2-C3-O4 2°; O2-C3-C5-C6 170°; C3-C5-C8-Br9 58° | 0.000 |
| 2 | C1-O2-C3-O4 1°; O2-C3-C5-C6 -61°; C3-C5-C8-Br9 -180° | 0.026 |
| 3 | C1-O2-C3-O4 -1°; O2-C3-C5-C6 175°; C3-C5-C8-Br9 -180° | 0.042 |

C=C[C@@H]1SCNC[C@@]1(OCCC(=O)O)[C@@H](NO)Oc1nnco1:

| conformer | shape | relative energy (eV) |
| --- | --- | --- |
| 1 | C1-C2-C3-S4 126°; C7-C8-O9-C10 -164°; C8-O9-C10-C11 -148°; O9-C10-C11-C12 63°; C10-C11-C12-O13 59°; C2 on C3 axial; O9 on C8 equatorial; C15 on C8 axial; hydrogen bond O17-H···O13 1.91 Å | 0.000 |
| 2 | C1-C2-C3-S4 -3°; C7-C8-O9-C10 -53°; C8-O9-C10-C11 100°; O9-C10-C11-C12 29°; C10-C11-C12-O13 -111°; hydrogen bond N16-H···N6 2.10 Å | 0.204 |
| 3 | C1-C2-C3-S4 -112°; C7-C8-O9-C10 91°; C8-O9-C10-C11 -72°; O9-C10-C11-C12 -63°; C10-C11-C12-O13 -45°; hydrogen bond O17-H···N6 1.95 Å | 0.263 |
| 4 | C1-C2-C3-S4 -13°; C7-C8-O9-C10 -179°; C8-O9-C10-C11 165°; O9-C10-C11-C12 177°; C10-C11-C12-O13 -136°; C2 on C3 axial; O9 on C8 equatorial; C15 on C8 axial | 0.266 |
| 5 | C1-C2-C3-S4 -108°; C7-C8-O9-C10 43°; C8-O9-C10-C11 170°; O9-C10-C11-C12 174°; C10-C11-C12-O13 -150°; C2 on C3 axial; O9 on C8 equatorial; C15 on C8 axial | 0.321 |

C=C[C@@H]1SCNC[C@]1(OCCC(=O)O)[C@@H](NO)Oc1nnco1:

| conformer | shape | relative energy (eV) |
| --- | --- | --- |
| 1 | C1-C2-C3-S4 -114°; C7-C8-O9-C10 38°; C8-O9-C10-C11 166°; O9-C10-C11-C12 -76°; C10-C11-C12-O13 -29°; C2 on C3 equatorial; O9 on C8 equatorial; C15 on C8 axial | 0.000 |
| 2 | C1-C2-C3-S4 12°; C7-C8-O9-C10 160°; C8-O9-C10-C11 177°; O9-C10-C11-C12 177°; C10-C11-C12-O13 -1° | 0.222 |
| 3 | C1-C2-C3-S4 -7°; C7-C8-O9-C10 69°; C8-O9-C10-C11 -170°; O9-C10-C11-C12 -179°; C10-C11-C12-O13 1° | 0.292 |
| 4 | C1-C2-C3-S4 8°; C7-C8-O9-C10 -59°; C8-O9-C10-C11 -150°; O9-C10-C11-C12 73°; C10-C11-C12-O13 69° | 0.314 |
| 5 | C1-C2-C3-S4 -131°; C7-C8-O9-C10 11°; C8-O9-C10-C11 147°; O9-C10-C11-C12 -66°; C10-C11-C12-O13 138° | 0.323 |

C[C@@H]1CCCC[C@@H]1S(=O)(=O)Nc1ccc2oncc2c1:

| conformer | shape | relative energy (eV) |
| --- | --- | --- |
| 1 | C6-C7-S8-O9 -93°; C7-S8-N11-C12 -53°; S8-N11-C12-C13 -45°; C1 on C2 equatorial; S8 on C7 axial | 0.000 |
| 2 | C6-C7-S8-O9 -41°; C7-S8-N11-C12 86°; S8-N11-C12-C13 75°; C1 on C2 axial; S8 on C7 equatorial | 0.015 |
| 3 | C6-C7-S8-O9 -175°; C7-S8-N11-C12 79°; S8-N11-C12-C13 67°; C1 on C2 axial; S8 on C7 equatorial | 0.017 |
| 4 | C6-C7-S8-O9 -155°; C7-S8-N11-C12 -77°; S8-N11-C12-C13 125°; C1 on C2 axial; S8 on C7 equatorial | 0.045 |
| 5 | C6-C7-S8-O9 -69°; C7-S8-N11-C12 -87°; S8-N11-C12-C13 -75°; C1 on C2 axial; S8 on C7 equatorial | 0.061 |

CS(=O)(=O)c1ccc(C(F)(F)F)cn1:

| conformer | shape | relative energy (eV) |
| --- | --- | --- |
| 1 | C1-S2-C5-C6 138°; C7-C8-C9-F10 -99° | 0.000 |
| 2 | C1-S2-C5-C6 -134°; C7-C8-C9-F10 -6° | 0.001 |

C[C@@](Br)(c1nnsn1)[C@H]1CN[C@@H](NC(=O)Nc2cccnc2)NC1:

| conformer | shape | relative energy (eV) |
| --- | --- | --- |
| 1 | C1-C2-C4-N5 53°; C1-C2-C9-C10 58°; N11-C12-N13-C14 -175°; C12-N13-C14-O15 -6°; N13-C14-N16-C17 8°; C2 on C9 equatorial; N13 on C12 axial; hydrogen bond N23-H···O15 2.26 Å | 0.000 |
| 2 | C1-C2-C4-N5 155°; C1-C2-C9-C10 171°; N11-C12-N13-C14 -74°; C12-N13-C14-O15 -153°; N13-C14-N16-C17 178°; hydrogen bond N11-H···N5 2.27 Å; hydrogen bond N16-H···N11 2.03 Å | 0.004 |
| 3 | C1-C2-C4-N5 169°; C1-C2-C9-C10 -71°; N11-C12-N13-C14 -160°; C12-N13-C14-O15 153°; N13-C14-N16-C17 -177°; hydrogen bond N16-H···N23 2.05 Å | 0.086 |
| 4 | C1-C2-C4-N5 -30°; C1-C2-C9-C10 -59°; N11-C12-N13-C14 178°; C12-N13-C14-O15 7°; N13-C14-N16-C17 8° | 0.148 |
| 5 | C1-C2-C4-N5 -176°; C1-C2-C9-C10 176°; N11-C12-N13-C14 68°; C12-N13-C14-O15 147°; N13-C14-N16-C17 -178°; hydrogen bond N16-H···N11 1.94 Å | 0.173 |